Tautomers (calculated, gas phase, 298.15 K, from a machine-learned potential, ±2 kJ/mol)

tautomer A: tautomer B | ΔH (A to B) (kJ/mol) | ΔG (A to B) (kJ/mol) | B at equilibrium (%)
COC(=O)CC=CCOC(C)=O: COC(O)=CC=CCOC(C)=O | 87.2 | 89.3 | <1
COC(=O)CC=CCOC(C)=O: C=C(O)OCC=CCC(=O)OC | 108.6 | 111.3 | <1
COC(=O)CC=CCOC(C)=O: C=C(O)OCC=CC=C(O)OC | 200.8 | 205.7 | <1
COC(=O)CC=CCOP(=O)(OC)OC: COC(O)=CC=CCOP(=O)(OC)OC | 98.6 | 94.5 | <1
COC(=O)CC=CCOS(C)(=O)=O: COC(O)=CC=CCOS(C)(=O)=O | 88.7 | 82.9 | <1
COC(=O)CC=CCS: COC(O)=CC=CCS | 82.3 | 82.4 | <1
COC(=O)CC=CC[N+](=O)[O-]: COC(O)=CC=CC[N+](=O)[O-] | 78.1 | 79.9 | <1
COC(=O)CC=CC[N+](=O)[O-]: COC(=O)CC=CC=[N+]([O-])O | 26.4 | 27.3 | <1
COC(=O)CC=CC[N+](=O)[O-]: COC(O)=CC=CC=[N+]([O-])O | 106.2 | 108.3 | <1
COCC=CCC(=O)OC: COCC=CC=C(O)OC | 84.1 | 84.0 | <1